Calculated positions (Å), relaxed molecules. Atoms in the order of the SMILES, hydrogens last

C#CC/C(CCF)=N\C

| atom | x (Å) | y (Å) | z (Å) |
| --- | --- | --- | --- |
| C1 | -0.075 | -3.201 | -0.073 |
| C2 | 0.069 | -2.139 | -0.625 |
| C3 | 0.237 | -0.831 | -1.254 |
| C4 | 0.096 | 0.286 | -0.229 |
| C5 | 1.371 | 0.714 | 0.439 |
| C6 | 1.151 | 1.742 | 1.521 |
| F7 | 2.385 | 2.058 | 2.086 |
| N8 | -0.999 | 0.839 | 0.103 |
| C9 | -2.231 | 0.382 | -0.526 |
| H10 | -0.196 | -4.142 | 0.403 |
| H11 | 1.225 | -0.778 | -1.711 |
| H12 | -0.499 | -0.710 | -2.048 |
| H13 | 2.056 | 1.112 | -0.314 |
| H14 | 1.858 | -0.168 | 0.863 |
| H15 | 0.507 | 1.361 | 2.308 |
| H16 | 0.720 | 2.657 | 1.124 |
| H17 | -2.345 | -0.702 | -0.465 |
| H18 | -3.073 | 0.848 | -0.024 |
| H19 | -2.262 | 0.672 | -1.578 |

Bonds of each atom but hydrogen, with their lengths:
C1: C2 1.206, H10 1.061
C2: C1 1.206, C3 1.461
C3: C2 1.461, C4 1.523, H11 1.090, H12 1.089
C4: C3 1.523, C5 1.502, N8 1.271
C5: C4 1.502, C6 1.509, H13 1.093, H14 1.093
C6: C5 1.509, F7 1.393, H15 1.086, H16 1.087
F7: C6 1.393
N8: C4 1.271, C9 1.457
C9: N8 1.457, H17 1.092, H18 1.085, H19 1.092

Double bond: C4=N8
Triple bond: C1#C2

C4=N8 E: C5 and C9 on opposite sides

CC(=O)Oc1ccc(-c2ccccc2)o1

| atom | x (Å) | y (Å) | z (Å) |
| --- | --- | --- | --- |
| C1 | -4.078 | -1.757 | 2.571 |
| C2 | -3.009 | -2.145 | 1.599 |
| O3 | -2.846 | -3.223 | 1.106 |
| O4 | -2.212 | -1.064 | 1.343 |
| C5 | -1.169 | -1.189 | 0.486 |
| C6 | -0.628 | -2.167 | -0.281 |
| C7 | 0.486 | -1.538 | -0.930 |
| C8 | 0.527 | -0.246 | -0.506 |
| C9 | 1.400 | 0.882 | -0.787 |
| C10 | 2.468 | 0.737 | -1.680 |
| C11 | 3.306 | 1.807 | -1.951 |
| C12 | 3.094 | 3.039 | -1.339 |
| C13 | 2.034 | 3.190 | -0.452 |
| C14 | 1.191 | 2.121 | -0.176 |
| O15 | -0.503 | -0.026 | 0.377 |
| H16 | -3.624 | -1.422 | 3.501 |
| H17 | -4.718 | -2.613 | 2.753 |
| H18 | -4.659 | -0.931 | 2.168 |
| H19 | -0.971 | -3.177 | -0.368 |
| H20 | 1.164 | -2.002 | -1.623 |
| H21 | 2.640 | -0.216 | -2.160 |
| H22 | 4.127 | 1.681 | -2.643 |
| H23 | 3.749 | 3.872 | -1.551 |
| H24 | 1.861 | 4.143 | 0.027 |
| H25 | 0.368 | 2.241 | 0.513 |

Bonds of each atom but hydrogen, with their lengths:
C1: C2 1.496, H16 1.088, H17 1.084, H18 1.087
C2: C1 1.496, O3 1.197, O4 1.367
O3: C2 1.197
O4: C2 1.367, C5 1.356
C5: O4 1.356, C6 1.356, O15 1.345
C6: C5 1.356, C7 1.435, H19 1.070
C7: C6 1.435, C8 1.360, H20 1.075
C8: C7 1.360, C9 1.454, O15 1.374
C9: C8 1.454, C10 1.400, C14 1.397
C10: C9 1.400, C11 1.386, H21 1.081
C11: C10 1.386, C12 1.392, H22 1.081
C12: C11 1.392, C13 1.390, H23 1.081
C13: C12 1.390, C14 1.389, H24 1.081
C14: C9 1.397, C13 1.389, H25 1.080
O15: C5 1.345, C8 1.374

Double bond: C2=O3
Aromatic bonds: C5:C6, C5:O15, C6:C7, C7:C8, C8:O15, C9:C10, C9:C14, C10:C11, C11:C12, C12:C13, C13:C14

O=C[C@@H]1COC(=O)[C@@H]1[C@H]1CO1

| atom | x (Å) | y (Å) | z (Å) |
| --- | --- | --- | --- |
| O1 | 0.957 | -2.238 | 1.552 |
| C2 | 1.364 | -1.243 | 1.003 |
| C3 | 0.684 | 0.098 | 1.115 |
| C4 | -0.573 | 0.087 | 1.978 |
| O5 | -1.394 | 1.156 | 1.477 |
| C6 | -1.027 | 1.500 | 0.223 |
| O7 | -1.595 | 2.333 | -0.417 |
| C8 | 0.166 | 0.659 | -0.217 |
| C9 | -0.299 | -0.404 | -1.178 |
| C10 | -0.253 | -0.171 | -2.615 |
| O11 | 0.737 | -0.986 | -1.969 |
| H12 | 2.269 | -1.271 | 0.377 |
| H13 | 1.414 | 0.803 | 1.521 |
| H14 | -1.111 | -0.854 | 1.882 |
| H15 | -0.380 | 0.282 | 3.027 |
| H16 | 0.884 | 1.295 | -0.729 |
| H17 | -1.016 | -1.122 | -0.792 |
| H18 | -0.930 | -0.710 | -3.263 |
| H19 | 0.105 | 0.783 | -2.977 |

Bonds of each atom but hydrogen, with their lengths:
O1: C2 1.207
C2: O1 1.207, C3 1.508, H12 1.101
C3: C2 1.508, C4 1.525, C8 1.535, H13 1.093
C4: C3 1.525, O5 1.438, H14 1.088, H15 1.084
O5: C4 1.438, C6 1.351
C6: O5 1.351, O7 1.194, C8 1.525
O7: C6 1.194
C8: C3 1.535, C6 1.525, C9 1.507, H16 1.087
C9: C8 1.507, C10 1.456, O11 1.427, H17 1.086
C10: C9 1.456, O11 1.436, H18 1.081, H19 1.081
O11: C9 1.427, C10 1.436

Double bonds: O1=C2, C6=O7

O=C(O)/C=C/OCCC(=O)O

| atom | x (Å) | y (Å) | z (Å) |
| --- | --- | --- | --- |
| O1 | 1.250 | 0.067 | 4.132 |
| C2 | 1.764 | -0.052 | 3.045 |
| O3 | 3.097 | -0.224 | 2.894 |
| C4 | 1.081 | -0.036 | 1.749 |
| C5 | -0.251 | 0.112 | 1.748 |
| O6 | -1.064 | 0.149 | 0.688 |
| C7 | -0.440 | 0.020 | -0.586 |
| C8 | -1.540 | 0.099 | -1.617 |
| C9 | -0.984 | -0.030 | -3.004 |
| O10 | 0.179 | -0.175 | -3.277 |
| O11 | -1.951 | 0.036 | -3.937 |
| H12 | 3.464 | -0.227 | 3.787 |
| H13 | 1.678 | -0.149 | 0.859 |
| H14 | -0.791 | 0.218 | 2.680 |
| H15 | 0.287 | 0.820 | -0.724 |
| H16 | 0.086 | -0.934 | -0.644 |
| H17 | -2.073 | 1.046 | -1.541 |
| H18 | -2.277 | -0.688 | -1.460 |
| H19 | -1.513 | -0.052 | -4.793 |

Bonds of each atom but hydrogen, with their lengths:
O1: C2 1.208
C2: O1 1.208, O3 1.353, C4 1.465
O3: C2 1.353, H12 0.965
C4: C2 1.465, C5 1.340, H13 1.078
C5: C4 1.340, O6 1.336, H14 1.082
O6: C5 1.336, C7 1.424
C7: O6 1.424, C8 1.510, H15 1.090, H16 1.091
C8: C7 1.510, C9 1.500, H17 1.089, H18 1.090
C9: C8 1.500, O10 1.203, O11 1.345
O10: C9 1.203
O11: C9 1.345, H19 0.966

Double bonds: O1=C2, C4=C5, C9=O10

C4=C5 E: C2 and O6 on opposite sides

CC(=O)C[C@@H]1C[C@@H]1O

| atom | x (Å) | y (Å) | z (Å) |
| --- | --- | --- | --- |
| C1 | -0.495 | -0.852 | -2.634 |
| C2 | -0.050 | -0.802 | -1.198 |
| O3 | 0.418 | -1.776 | -0.645 |
| C4 | -0.175 | 0.533 | -0.488 |
| C5 | -0.548 | 0.414 | 0.965 |
| C6 | 0.085 | 1.347 | 1.974 |
| C7 | 0.469 | -0.094 | 1.943 |
| O8 | 1.745 | -0.399 | 1.478 |
| H9 | -0.227 | -1.804 | -3.078 |
| H10 | -1.576 | -0.712 | -2.678 |
| H11 | -0.045 | -0.032 | -3.192 |
| H12 | -0.879 | 1.171 | -1.023 |
| H13 | 0.808 | 1.005 | -0.578 |
| H14 | -1.572 | 0.120 | 1.152 |
| H15 | -0.513 | 1.708 | 2.797 |
| H16 | 0.824 | 2.037 | 1.594 |
| H17 | 0.108 | -0.727 | 2.745 |
| H18 | 1.625 | -1.137 | 0.867 |

Bonds of each atom but hydrogen, with their lengths:
C1: C2 1.504, H9 1.084, H10 1.091, H11 1.089
C2: C1 1.504, O3 1.214, C4 1.517
O3: C2 1.214
C4: C2 1.517, C5 1.505, H12 1.090, H13 1.094
C5: C4 1.505, C6 1.513, C7 1.500, H14 1.082
C6: C5 1.513, C7 1.492, H15 1.079, H16 1.080
C7: C5 1.500, C6 1.492, O8 1.392, H17 1.084
O8: C7 1.392, H18 0.966

Double bond: C2=O3

CC(C)/C(Cc1ccccc1)=N\O

| atom | x (Å) | y (Å) | z (Å) |
| --- | --- | --- | --- |
| C1 | -0.545 | 1.731 | 1.151 |
| C2 | -1.552 | 1.268 | 0.094 |
| C3 | -1.189 | 1.822 | -1.279 |
| C4 | -1.674 | -0.236 | 0.103 |
| C5 | -0.878 | -1.104 | -0.833 |
| C6 | 0.597 | -1.103 | -0.503 |
| C7 | 1.025 | -1.507 | 0.763 |
| C8 | 2.377 | -1.511 | 1.085 |
| C9 | 3.321 | -1.107 | 0.144 |
| C10 | 2.904 | -0.706 | -1.119 |
| C11 | 1.549 | -0.707 | -1.438 |
| N12 | -2.419 | -0.886 | 0.919 |
| O13 | -3.102 | -0.027 | 1.805 |
| H14 | -0.810 | 1.348 | 2.135 |
| H15 | -0.533 | 2.821 | 1.197 |
| H16 | 0.460 | 1.389 | 0.904 |
| H17 | -2.531 | 1.655 | 0.378 |
| H18 | -0.189 | 1.510 | -1.579 |
| H19 | -1.895 | 1.502 | -2.045 |
| H20 | -1.199 | 2.912 | -1.247 |
| H21 | -1.274 | -2.116 | -0.756 |
| H22 | -1.019 | -0.768 | -1.862 |
| H23 | 0.290 | -1.812 | 1.496 |
| H24 | 2.694 | -1.827 | 2.068 |
| H25 | 4.372 | -1.107 | 0.395 |
| H26 | 3.630 | -0.394 | -1.856 |
| H27 | 1.228 | -0.397 | -2.425 |
| H28 | -3.640 | -0.648 | 2.300 |

Bonds of each atom but hydrogen, with their lengths:
C1: C2 1.532, H14 1.089, H15 1.091, H16 1.090
C2: C1 1.532, C3 1.524, C4 1.509, H17 1.090
C3: C2 1.524, H18 1.090, H19 1.090, H20 1.091
C4: C2 1.509, C5 1.504, N12 1.282
C5: C4 1.504, C6 1.511, H21 1.089, H22 1.092
C6: C5 1.511, C7 1.396, C11 1.392
C7: C6 1.396, C8 1.390, H23 1.082
C8: C7 1.390, C9 1.393, H24 1.080
C9: C8 1.393, C10 1.389, H25 1.081
C10: C9 1.389, C11 1.392, H26 1.081
C11: C6 1.392, C10 1.392, H27 1.083
N12: C4 1.282, O13 1.410
O13: N12 1.410, H28 0.959

Double bond: C4=N12
Aromatic bonds: C6:C7, C6:C11, C7:C8, C8:C9, C9:C10, C10:C11

C4=N12 Z: C2 and O13 on the same side